**Calculated isomers (isolated molecules, 298.15 K)**

**C6H9FOS (±0.19 kcal/mol)**

isomer: relative enthalpy (kcal/mol)
C=C(CO/C=C\F)SC: 0.0
C=C(CO/C=C/F)SC: 1.1

**C11H13N (±0.5 kcal/mol)**

C=C(C)C(=N)Cc1ccccc1: 0.0
C#Cc1ccnc(C(C)(C)C)c1: 20.2
C#Cc1cncc(C(C)(C)C)c1: 22.8

**C14H18O2 (±0.3 kcal/mol)**

CC(C)(C)C/C=C/c1cccc(C(=O)O)c1: 0.0
CC(C)(C)C/C=C\c1cccc(C(=O)O)c1: 2.1

**C6H10O (±0.3 kcal/mol)**

C=C/C=C/[C@@H](C)O: 0.0
O/C=C/C1CCC1: 8.2
C=COCC(=C)C: 10.1
C=COC/C=C/C: 11.2
C=CCCOC=C: 12.6
C=CCO/C=C/C: 13.0
C=CC/C=C/OC: 14.5
C=COCC1CC1: 18.6

**C7H8O6 (±0.2 kcal/mol)**

O=C(O)C[C@@H]1COC(=O)[C@H]1C(=O)O: 0.0
O=C(O)C[C@@H]1COC(=O)[C@@H]1C(=O)O: 0.8

**C7H17NO2SSi (±0.5 kcal/mol)**

C[S@@](=O)COC(=N)C[Si](C)(C)C: 0.0
C[Si](C)(C)[C@@H]1NC[C@H]1S(C)(=O)=O: 10.0